**Tautomers (computed, isolated molecules, 298.15 K, from a machine-learned potential, ±0.6 kcal/mol)**

tautomer A: tautomer B | ΔH (A to B) (kcal/mol) | ΔG (A to B) (kcal/mol)
O=C(Nc1nnn[nH]1)c1cn[nH]n1: O=C(N=c1[nH]nn[nH]1)c1cn[nH]n1 | 9.7 | 9.8
O=C(Nc1nnn[nH]1)c1cn[nH]n1: OC(Nc1nnn[nH]1)=C1C=NN=N1 | 32.3 | 32.5
O=C(Nc1nnn[nH]1)c1cn[nH]n1: O=C(N=c1[nH]nn[nH]1)c1cnn[nH]1 | 9.9 | 10.1
O=C(Nc1nnn[nH]1)c1cn[nH]n1: O=C(Nc1nn[nH]n1)C1C=NN=N1 | 35.3 | 34.7
O=C(Nc1nnno1)C1CCCS1: OC(N=c1[nH]nno1)=C1CCCS1 | 23.6 | 23.5
O=C(Nc1nnno1)C1CCCS1: O=C(N=c1[nH]nno1)C1CCCS1 | 7.0 | 7.4
O=C(Nc1nnno1)C1CCCS1: O=C(N=c1nn[nH]o1)C1CCCS1 | 33.0 | 33.0
O=C(Nc1nnno1)c1[nH]cc2cnccc12: O=C(Nc1nnno1)c1ncc2c[nH]ccc1-2 | 3.1 | 2.6
O=C(Nc1nnno1)c1[nH]cc2cnccc12: O=C(Nc1nnno1)C1N=Cc2cnccc21 | 7.8 | 7.2
O=C(Nc1nnno1)c1[nH]cc2cnccc12: O=C(N=c1[nH]nno1)C1N=Cc2cnccc21 | 16.2 | 16.1
O=C(Nc1nnno1)c1[nH]cc2cnccc12: O=C(N=c1nn[nH]o1)C1N=Cc2cnccc21 | 43.0 | 42.3